**Dissociation curves of CSCBr and benzonitrile (N#Cc1ccccc1), Br···H, computed (isolated molecules, molecules kept rigid in the shapes that they have in contact, zero with the same shapes far apart, machine-learned potential, ±0.004 eV)**

distance (Å): interaction energy (eV)
- 2.62: -0.140
- 2.82: -0.209
- 3.02: -0.225
- 3.22: -0.216
- 3.42: -0.196
- 3.72: -0.162
- 4.02: -0.130
- 4.52: -0.088
- 5.02: -0.059
- 6.02: -0.028
- 7.02: -0.015
- 9.02: -0.006